## Bond lengths and angles (computed, isolated molecules, atoms numbered as in the SMILES, hydrogens last)

### C1CO[C@@]23CCS[C@H]2CC[C@H]3SC1

| bond | length (Å) |
| --- | --- |
| C1-C2 | 1.517 |
| C2-O3 | 1.422 |
| O3-C4 | 1.424 |
| C4-C5 | 1.520 |
| C5-C6 | 1.536 |
| C6-S7 | 1.843 |
| S7-C8 | 1.806 |
| C8-C9 | 1.516 |
| C9-C10 | 1.550 |
| C10-C11 | 1.562 |
| C11-S12 | 1.812 |
| S12-C13 | 1.809 |
| C13-C1 | 1.526 |
| C8-C4 | 1.526 |
| C11-C4 | 1.536 |
| C1-H14 | 1.092 |
| C1-H15 | 1.092 |
| C2-H16 | 1.088 |
| C2-H17 | 1.092 |
| C5-H18 | 1.088 |
| C5-H19 | 1.091 |
| C6-H20 | 1.087 |
| C6-H21 | 1.088 |
| C8-H22 | 1.093 |
| C9-H23 | 1.087 |
| C9-H24 | 1.088 |
| C10-H25 | 1.087 |
| C10-H26 | 1.089 |
| C11-H27 | 1.092 |
| C13-H28 | 1.088 |
| C13-H29 | 1.089 |

| angle | value (degrees) |
| --- | --- |
| C2-C1-C13 | 112.3 |
| C1-C2-O3 | 111.3 |
| C2-O3-C4 | 116.2 |
| O3-C4-C5 | 111.2 |
| O3-C4-C8 | 106.5 |
| O3-C4-C11 | 110.6 |
| C5-C4-C8 | 103.2 |
| C5-C4-C11 | 123.0 |
| C8-C4-C11 | 100.1 |
| C4-C5-C6 | 104.6 |
| C5-C6-S7 | 107.7 |
| C6-S7-C8 | 91.6 |
| S7-C8-C9 | 124.5 |
| S7-C8-C4 | 105.9 |

### C=C[C@@H](O/C=C\C(C)(C)C)C(C)=O

| bond | length (Å) |
| --- | --- |
| C1=C2 | 1.331 |
| C2-C3 | 1.498 |
| C3-O4 | 1.413 |
| O4-C5 | 1.368 |
| C5=C6 | 1.333 |
| C6-C7 | 1.514 |
| C7-C8 | 1.531 |
| C7-C9 | 1.532 |
| C7-C10 | 1.528 |
| C3-C11 | 1.535 |
| C11-C12 | 1.501 |
| C11=O13 | 1.209 |
| C1-H14 | 1.080 |
| C1-H15 | 1.080 |
| C2-H16 | 1.083 |
| C3-H17 | 1.094 |
| C5-H18 | 1.084 |
| C6-H19 | 1.083 |
| C8-H20 | 1.088 |
| C8-H21 | 1.091 |
| C8-H22 | 1.091 |
| C9-H23 | 1.091 |
| C9-H24 | 1.089 |
| C9-H25 | 1.090 |
| C10-H26 | 1.091 |
| C10-H27 | 1.090 |
| C10-H28 | 1.091 |
| C12-H29 | 1.085 |
| C12-H30 | 1.090 |
| C12-H31 | 1.090 |

| angle | value (degrees) |
| --- | --- |
| C1-C2-C3 | 124.2 |
| C2-C3-O4 | 109.5 |
| C2-C3-C11 | 107.8 |
| O4-C3-C11 | 112.3 |
| C3-O4-C5 | 114.3 |
| O4-C5-C6 | 122.8 |
| C5-C6-C7 | 127.1 |
| C6-C7-C8 | 110.9 |
| C6-C7-C9 | 110.0 |
| C6-C7-C10 | 108.5 |
| C8-C7-C9 | 109.4 |
| C8-C7-C10 | 108.9 |
| C9-C7-C10 | 109.1 |
| C3-C11-C12 | 117.0 |